Dissociation curves (calculated, gas phase, molecules kept rigid in the shapes that they have in contact, zero with the same shapes far apart, machine-learned potential, ±0.4 kJ/mol):

**N#C[C@@H](O)CN and benzene (c1ccccc1), N···C**

| distance (Å) | interaction energy (kJ/mol) |
| --- | --- |
| 2.98 | -17.2 |
| 3.18 | -23.4 |
| 3.38 | -24.8 |
| 3.58 | -23.9 |
| 3.78 | -21.8 |
| 4.08 | -18.2 |
| 4.38 | -14.7 |
| 4.88 | -10.0 |
| 5.38 | -6.7 |
| 6.38 | -3.1 |
| 7.38 | -1.6 |
| 9.38 | -0.5 |

**dimethyl sulfide (CSC) and butane (CCCC), S···C**

| distance (Å) | interaction energy (kJ/mol) |
| --- | --- |
| 3.48 | -5.2 |
| 3.68 | -9.9 |
| 3.88 | -11.0 |
| 4.08 | -10.4 |
| 4.28 | -9.1 |
| 4.58 | -6.9 |
| 4.88 | -5.1 |
| 5.38 | -3.0 |
| 5.88 | -1.7 |
| 6.88 | -0.7 |
| 7.88 | -0.3 |
| 9.88 | -0.1 |

**[C-]#[N+]CCN and benzene (c1ccccc1), C···C**

| distance (Å) | interaction energy (kJ/mol) |
| --- | --- |
| 3.09 | -13.8 |
| 3.29 | -19.4 |
| 3.49 | -20.8 |
| 3.69 | -19.9 |
| 3.89 | -18.0 |
| 4.19 | -14.8 |
| 4.49 | -11.7 |
| 4.99 | -7.8 |
| 5.49 | -5.2 |
| 6.49 | -2.4 |
| 7.49 | -1.2 |
| 9.49 | -0.4 |

**C#CCC(=N)O and dimethyl ether (COC), C···O**

| distance (Å) | interaction energy (kJ/mol) |
| --- | --- |
| 2.64 | -9.1 |
| 2.84 | -18.4 |
| 3.04 | -20.5 |
| 3.24 | -19.4 |
| 3.44 | -16.9 |
| 3.74 | -12.9 |
| 4.04 | -9.5 |
| 4.54 | -5.6 |
| 5.04 | -3.3 |
| 6.04 | -1.3 |
| 7.04 | -0.7 |
| 9.04 | -0.2 |